## Geometry of COCOC(=O)CCC(=O)O, C6H10O5, computed (gas phase, Å, at the energy minimum)

Rotational constants (GHz): 3.299, 0.455, 0.447

21
COCOC(=O)CCC(=O)O C6H10O5
C -3.386 -0.692 1.459
O -2.096 -0.778 2.042
C -1.206 -1.496 1.272
O -0.868 -0.795 0.068
C 0.174 0.059 0.159
O 0.856 0.196 1.139
C 0.350 0.826 -1.124
C 1.701 1.506 -1.179
C 2.815 0.501 -1.279
O 2.674 -0.676 -1.486
O 4.022 1.077 -1.130
H -4.016 -0.167 2.168
H -3.358 -0.143 0.518
H -3.793 -1.691 1.280
H -1.638 -2.434 0.924
H -0.310 -1.649 1.863
H -0.453 1.564 -1.173
H 0.213 0.141 -1.959
H 1.772 2.162 -2.048
H 1.874 2.118 -0.297
H 4.674 0.371 -1.217